# Calculated conformers of C(=N/[C@]12CCCC[C@@H]1CC2)/[C@H]1OCCC[C@@H]2CCCC[C@@H]21 (isolated molecules, atoms numbered as in the SMILES, hydrogens last, ±0.4 kJ/mol)

| conformer | shape | energy above the lowest (kJ/mol) |
| --- | --- | --- |
| 1 | C1-N2-C3-C4 -66°; N2-C1-C11-O12 -21°; N2 on C3 axial; C10 on C3 equatorial; C9 on C8 equatorial; C15 on C16 axial; C11 on C21 equatorial | 0.0 |
| 2 | C1-N2-C3-C4 -69°; N2-C1-C11-O12 103° | 6.2 |
| 3 | C1-N2-C3-C4 -69°; N2-C1-C11-O12 107° | 16.7 |